**Enthalpies of homolysis, computed (isolated molecules, 298.15 K, ±2 kJ/mol)**

O=Cc1nccc(F)n1

bond: radicals formed; enthalpy of homolysis (kJ/mol)
C-C: formyl radical ([CH]=O) + Fc1ccn[c]n1; 383.0
C-F: O=Cc1n[c]ccn1 + fluorine atom ([F]); 526.5
C-H: O=[C]c1nccc(F)n1 + hydrogen atom ([H]); 383.8
C-H: O=Cc1n[c]cc(F)n1 + hydrogen atom ([H]); 454.6
C-H: O=Cc1nc[c]c(F)n1 + hydrogen atom ([H]); 488.1

O=[N+]([O-])c1ccc(-c2ccncn2)cc1

C-C: O=[N+]([O-])c1cc[c]cc1 + [c]1ccncn1; 477.6
C-H: O=[N+]([O-])c1[c]cc(-c2ccncn2)cc1 + hydrogen atom ([H]); 484.2
C-H: O=[N+]([O-])c1c[c]c(-c2ccncn2)cc1 + hydrogen atom ([H]); 470.0
C-H: O=[N+]([O-])c1ccc(-c2[c]cncn2)cc1 + hydrogen atom ([H]); 472.0
C-H: O=[N+]([O-])c1ccc(-c2c[c]ncn2)cc1 + hydrogen atom ([H]); 448.7
C-H: O=[N+]([O-])c1ccc(-c2ccn[c]n2)cc1 + hydrogen atom ([H]); 455.9
C-N: O=[N+][O-] + [c]1ccc(-c2ccncn2)cc1; 306.0

O=[N+]([O-])c1ccnc(C(F)(F)F)n1

C-C: O=[N+]([O-])c1ccn[c]n1 + F[C](F)F; 430.2
C-F: O=[N+]([O-])c1ccnc([C](F)F)n1 + fluorine atom ([F]); 485.0
C-H: O=[N+]([O-])c1[c]cnc(C(F)(F)F)n1 + hydrogen atom ([H]); 491.5
C-H: O=[N+]([O-])c1c[c]nc(C(F)(F)F)n1 + hydrogen atom ([H]); 457.8
C-N: O=[N+][O-] + FC(F)(F)c1n[c]ccn1; 261.6

O=[N+]([O-])c1ccncn1

C-H: O=[N+]([O-])c1[c]cncn1 + hydrogen atom ([H]); 488.0
C-H: O=[N+]([O-])c1c[c]ncn1 + hydrogen atom ([H]); 453.4
C-H: O=[N+]([O-])c1ccn[c]n1 + hydrogen atom ([H]); 462.2
C-N: O=[N+][O-] + [c]1ccncn1; 265.4

O=[N+]([O-])c1nccc(-c2ccccc2)n1

C-C: O=[N+]([O-])c1n[c]ccn1 + phenyl radical ([c]1ccccc1); 488.1
C-H: O=[N+]([O-])c1n[c]cc(-c2ccccc2)n1 + hydrogen atom ([H]); 454.6
C-H: O=[N+]([O-])c1nc[c]c(-c2ccccc2)n1 + hydrogen atom ([H]); 477.2
C-H: O=[N+]([O-])c1nccc(-c2[c]cccc2)n1 + hydrogen atom ([H]); 464.9
C-H: O=[N+]([O-])c1nccc(-c2c[c]ccc2)n1 + hydrogen atom ([H]); 473.1
C-H: O=[N+]([O-])c1nccc(-c2cc[c]cc2)n1 + hydrogen atom ([H]); 470.7
C-N: O=[N+][O-] + [c]1nccc(-c2ccccc2)n1; 267.5

O=[N+]([O-])c1ncccn1

C-H: O=[N+]([O-])c1n[c]ccn1 + hydrogen atom ([H]); 452.6
C-H: O=[N+]([O-])c1nc[c]cn1 + hydrogen atom ([H]); 484.3
C-N: O=[N+][O-] + [c]1ncccn1; 264.9

OB(O)c1ccncn1

B-O: hydroxyl radical ([OH]) + O[B]c1ccncn1; 637.9
C-B: O[B]O + [c]1ccncn1; 477.4
O-H: [O]B(O)c1ccncn1 + hydrogen atom ([H]); 491.5
C-H: OB(O)c1[c]cncn1 + hydrogen atom ([H]); 479.1
C-H: OB(O)c1c[c]ncn1 + hydrogen atom ([H]); 445.7
C-H: OB(O)c1ccn[c]n1 + hydrogen atom ([H]); 455.0

OB(O)c1nccc(-c2ccc(Cl)cc2)n1

B-O: hydroxyl radical ([OH]) + O[B]c1nccc(-c2ccc(Cl)cc2)n1; 643.2
C-B: O[B]O + Clc1ccc(-c2ccn[c]n2)cc1; 481.4
C-C: OB(O)c1n[c]ccn1 + Clc1cc[c]cc1; 480.4
C-Cl: OB(O)c1nccc(-c2cc[c]cc2)n1 + chlorine atom ([Cl]); 405.7
O-H: [O]B(O)c1nccc(-c2ccc(Cl)cc2)n1 + hydrogen atom ([H]); 493.9
C-H: OB(O)c1n[c]cc(-c2ccc(Cl)cc2)n1 + hydrogen atom ([H]); 448.4
C-H: OB(O)c1nc[c]c(-c2ccc(Cl)cc2)n1 + hydrogen atom ([H]); 472.2
C-H: OB(O)c1nccc(-c2[c]cc(Cl)cc2)n1 + hydrogen atom ([H]); 468.4
C-H: OB(O)c1nccc(-c2c[c]c(Cl)cc2)n1 + hydrogen atom ([H]); 479.7